# Electron affinities of radicals (calculated, isolated molecules, 298.15 K, machine-learned potential, ±2 kJ/mol)

radical: anion; electron affinity (kJ/mol)
CC(=O)Oc1ccccc1C[NH]: CC(=O)Oc1ccccc1C[NH-]; 133.0
[CH2]C(=O)Nc1ccccc1OC(C)=O: [CH2-]C(=O)Nc1ccccc1OC(C)=O; 195.3
[CH2]C(=O)Oc1ccccc1C: [CH2-]C(=O)Oc1ccccc1C; 203.4
[CH2]C(=O)Oc1ccccc1C(C)C: [CH2-]C(=O)Oc1ccccc1C(C)C; 211.7
[CH2]C(=O)c1ccccc1OC(C)=O: [CH2-]C(=O)c1ccccc1OC(C)=O; 218.6
[CH2]C(=O)Nc1ccccc1S(C)(=O)=O: [CH2-]C(=O)Nc1ccccc1S(C)(=O)=O; 219.2
[CH2]C(=O)Oc1ccccc1CN: [CH2-]C(=O)Oc1ccccc1CN; 221.8
[CH2]C(=O)Oc1ccccc1Br: [CH2-]C(=O)Oc1ccccc1Br; 225.5
[CH2]C(=O)Oc1ccccc1C#N: [CH2-]C(=O)Oc1ccccc1C#N; 226.6
[CH2]C(=O)Nc1ccccc1[N+](=O)[O-]: [CH2-]C(=O)Nc1ccccc1[N+](=O)[O-]; 231.2
[CH2]C(=O)Oc1ccccc1C(C)=O: [CH2-]C(=O)Oc1ccccc1C(C)=O; 241.7
[CH2]C(=O)Oc1ccccc1C=O: [CH2-]C(=O)Oc1ccccc1C=O; 244.2
[CH2]C(=O)Oc1ccccc1C(N)=O: [CH2-]C(=O)Oc1ccccc1C(N)=O; 259.5
[CH2]S(=O)(=O)c1ccccc1NC(C)=O: [CH2-]S(=O)(=O)c1ccccc1NC(C)=O; 267.6
[CH2]C(=O)Oc1ccccc1NC(C)=O: [CH2-]C(=O)Oc1ccccc1NC(C)=O; 268.2
CC(=O)[N]c1ccccc1OC(C)=O: CC(=O)[N-]c1ccccc1OC(C)=O; 273.7
[CH2]C(=O)Oc1ccccc1C(=O)O: [CH2-]C(=O)Oc1ccccc1C(=O)O; 281.9
CC(=O)[N]c1ccccc1[N+](=O)[O-]: CC(=O)[N-]c1ccccc1[N+](=O)[O-]; 308.2
CC(=O)Oc1ccccc1C([NH])=O: CC(=O)Oc1ccccc1C([NH-])=O; 311.7
CC(=O)[N]c1ccccc1S(C)(=O)=O: CC(=O)[N-]c1ccccc1S(C)(=O)=O; 316.1
CC(=O)Oc1ccccc1C([O])=O: CC(=O)Oc1ccccc1C(=O)[O-]; 368.6